Reaction enthalpies from bond strengths (computed, gas phase, 298.15 K, bond dissociation enthalpies in kJ/mol, machine-learned potential, ±2 kJ/mol):

CC(C)(C)C(N)C(=O)NCS(C)(=O)=O + hydrogen, [H][H] -> CC(C)(C)CC(=O)NCS(C)(=O)=O + ammonia, N; broken C-N in CC(C)(C)C(N)C(=O)NCS(C)(=O)=O 343.8, H-H in hydrogen, [H][H] 435.4; formed C-H in CC(C)(C)CC(=O)NCS(C)(=O)=O 398.2, N-H in ammonia, N 448.6; ΔH 779.2 - 846.8 = -67.6 kJ/mol